Proton affinities of N#CCN=CCC=O, calculated (isolated molecules, 298.15 K, from a machine-learned potential, ±0.02 eV):

ion formed,atom,proton affinity (eV)
N#CC[NH+]=CCC=O,N,9.258
[NH+]#CCN=CCC=O,N,8.168